## Isomers (computed, isolated molecules, 298.15 K)

### C17H15N (±1.2 kJ/mol)

| isomer | enthalpy above the lowest of these (kJ/mol) |
| --- | --- |
| CC#Cc1cccc(/C=C\c2ccc(N)cc2)c1 | 12 |
| CC#Cc1cccc(/C=C/c2ccc(N)cc2)c1 | 0 |

### C11H15N (±2 kJ/mol)

| isomer | enthalpy above the lowest of these (kJ/mol) |
| --- | --- |
| Cc1ccc(/C=C/N(C)C)cc1 | 32 |
| C#CC[C@@H](C=C)N/C=C\C1CC1 | 344 |
| C=CN(C)Cc1ccc(C)cc1 | 42 |
| C=CN(C)CCc1ccccc1 | 50 |
| C#C[C@@H](C=C)N/C=C/C1CCC1 | 351 |
| C#C/C=C\N[C@@H](C=C)C1CCC1 | 316 |
| CC/C=C/Cc1ccc(N)cc1 | 0 |
| NCC/C=C/Cc1ccccc1 | 25 |

### C8H18NOP (±0.9 kJ/mol)

| isomer | enthalpy above the lowest of these (kJ/mol) |
| --- | --- |
| CP(C)[C@@H]1CCCC[C@@H]1NO | 0 |
| CP(C)[C@@H]1CCCC[C@H]1NO | 0 |

### C16H14S (±3 kJ/mol)

| isomer | enthalpy above the lowest of these (kJ/mol) |
| --- | --- |
| C(#C[C@@H]1CCSC1)c1cccc2ccccc12 | 14 |
| c1ccc([C@H]2C=C[C@@H](c3cccs3)C=C2)cc1 | 0 |
| C(#C[C@@H]1CCSC1)c1ccc2ccccc2c1 | 16 |
| C(=C/C=C/c1cccs1)/C=C/c1ccccc1 | 27 |